# Vibrations, computed (gas phase, harmonic)

## CC(C)[C@@H]1CCc2c(/C=N/O)nc(Cl)c(C[C@@H]3CCCN3)c2C1, C18H26ClN3O

Vibrational wavenumbers, cm⁻¹: 23, 33, 35, 46, 57, 70, 81, 90, 109, 132, 136, 149, 172, 202, 205, 215, 244, 258, 272, 290, 316, 328, 352, 374, 383, 400, 406, 416, 442, 450, 460, 508, 509, 560, 583, 599, 635, 667, 689, 695, 715, 764, 787, 823, 831, 836, 870, 883, 891, 907, 917, 923, 929, 973, 975, 979, 990, 991, 1009, 1018, 1032, 1039, 1062, 1075, 1104, 1117, 1125, 1136, 1152, 1164, 1181, 1191, 1201, 1219, 1226, 1250, 1259, 1261, 1270, 1273, 1290, 1298, 1311, 1312, 1320, 1325, 1340, 1354, 1356, 1366, 1371, 1377, 1384, 1400, 1407, 1412, 1420, 1424, 1433, 1466, 1471, 1472, 1475, 1492, 1492, 1499, 1504, 1505, 1509, 1512, 1524, 1525, 1586, 1608, 1674, 2977, 2997, 3001, 3003, 3017, 3027, 3031, 3037, 3047, 3052, 3060, 3066, 3097, 3097, 3098, 3100, 3104, 3105, 3107, 3110, 3122, 3123, 3126, 3143, 3485, 3840
Zero-point energy: 1107.3 kJ/mol
Entropy at 298.15 K (vibrations below 60 cm^-1 counted as 60): 666.5 J/(mol K)
Rotational constants (GHz): 0.232, 0.187, 0.114

## CC(C)[C@@H]1CCc2c(/C=N\O)nc(Cl)c(C[C@H]3CCCN3)c2C1, C18H26ClN3O

Vibrational wavenumbers, cm⁻¹: 26, 34, 39, 47, 58, 84, 95, 105, 125, 150, 155, 172, 191, 198, 206, 223, 233, 248, 266, 306, 334, 346, 359, 370, 397, 436, 450, 465, 484, 499, 520, 534, 564, 585, 616, 639, 679, 686, 726, 740, 777, 791, 815, 828, 862, 870, 874, 882, 885, 909, 918, 922, 925, 929, 971, 974, 990, 994, 1014, 1019, 1026, 1035, 1046, 1061, 1070, 1107, 1119, 1132, 1140, 1172, 1187, 1207, 1217, 1227, 1230, 1238, 1257, 1264, 1284, 1292, 1300, 1316, 1318, 1320, 1336, 1345, 1356, 1362, 1364, 1371, 1375, 1385, 1398, 1404, 1409, 1417, 1420, 1427, 1452, 1470, 1482, 1488, 1490, 1492, 1499, 1504, 1505, 1508, 1516, 1516, 1523, 1548, 1587, 1609, 1632, 2980, 3010, 3013, 3016, 3019, 3029, 3031, 3036, 3051, 3057, 3069, 3072, 3076, 3085, 3100, 3103, 3107, 3109, 3112, 3114, 3116, 3119, 3126, 3213, 3346, 3453
Zero-point energy: 1111.7 kJ/mol
Entropy at 298.15 K (vibrations below 60 cm^-1 counted as 60): 649.0 J/(mol K)
Rotational constants (GHz): 0.254, 0.203, 0.130

## CC(C)[C@@H]1CCc2cnc3c(c2C1)CC3, C14H19N

Vibrational wavenumbers, cm⁻¹: 38, 62, 105, 134, 163, 189, 208, 217, 240, 270, 304, 318, 365, 408, 424, 458, 477, 494, 505, 544, 579, 617, 719, 735, 776, 790, 813, 868, 884, 898, 912, 928, 942, 972, 976, 983, 1010, 1044, 1048, 1084, 1096, 1108, 1146, 1158, 1180, 1188, 1200, 1201, 1213, 1215, 1235, 1258, 1271, 1286, 1305, 1320, 1342, 1350, 1362, 1378, 1380, 1404, 1407, 1419, 1423, 1467, 1474, 1486, 1487, 1493, 1498, 1506, 1512, 1517, 1524, 1614, 1654, 2979, 3000, 3004, 3015, 3022, 3028, 3032, 3064, 3072, 3073, 3078, 3097, 3098, 3104, 3114, 3122, 3128, 3131, 3150
Zero-point energy: 788.9 kJ/mol
Entropy at 298.15 K (vibrations below 60 cm^-1 counted as 60): 480.4 J/(mol K)
Rotational constants (GHz): 1.247, 0.361, 0.287

## CC(C)[C@@H]1CN(C#N)C[C@](Cl)(P(C)C)[C@@H]2C[C@@H]21, C13H22ClN2P

Vibrational wavenumbers, cm⁻¹: 32, 49, 53, 64, 95, 115, 156, 158, 181, 194, 200, 219, 225, 227, 242, 251, 271, 277, 310, 314, 325, 350, 386, 405, 410, 440, 467, 510, 559, 579, 623, 648, 695, 730, 768, 785, 810, 837, 862, 867, 874, 891, 910, 929, 945, 964, 968, 973, 984, 998, 1028, 1057, 1066, 1080, 1125, 1144, 1153, 1186, 1193, 1215, 1218, 1225, 1288, 1302, 1314, 1329, 1332, 1350, 1372, 1378, 1388, 1408, 1410, 1424, 1428, 1433, 1444, 1465, 1471, 1473, 1479, 1486, 1492, 1494, 1504, 1513, 1515, 1518, 2271, 3009, 3016, 3033, 3035, 3036, 3036, 3050, 3055, 3104, 3106, 3111, 3113, 3113, 3118, 3123, 3124, 3136, 3136, 3148, 3155, 3168, 3233
Zero-point energy: 874.8 kJ/mol
Entropy at 298.15 K (vibrations below 60 cm^-1 counted as 60): 589.3 J/(mol K)
Rotational constants (GHz): 0.609, 0.280, 0.233

## CC(C)[C@@H]1CN([C@@H](N)NC(=O)C2CNCNC2)C[C@@H]2[C@H]1C[C@]2(N)O, C16H32N6O2

Vibrational wavenumbers, cm⁻¹: 12, 18, 29, 46, 62, 76, 87, 92, 133, 146, 176, 183, 202, 216, 218, 232, 249, 256, 260, 268, 283, 307, 321, 335, 356, 372, 380, 392, 404, 415, 440, 445, 455, 471, 494, 515, 524, 537, 554, 571, 594, 617, 688, 726, 736, 744, 767, 771, 793, 817, 844, 847, 870, 893, 896, 905, 924, 926, 948, 968, 975, 978, 985, 989, 993, 1000, 1001, 1034, 1043, 1046, 1049, 1067, 1088, 1097, 1110, 1128, 1139, 1156, 1162, 1171, 1174, 1184, 1196, 1208, 1218, 1225, 1234, 1237, 1256, 1266, 1285, 1294, 1312, 1313, 1319, 1322, 1328, 1348, 1351, 1354, 1364, 1367, 1373, 1377, 1396, 1397, 1401, 1403, 1408, 1413, 1418, 1424, 1426, 1433, 1475, 1482, 1483, 1485, 1488, 1492, 1494, 1500, 1504, 1506, 1512, 1514, 1534, 1647, 1656, 1731, 2996, 3009, 3014, 3020, 3030, 3033, 3036, 3043, 3045, 3046, 3049, 3053, 3064, 3071, 3088, 3088, 3101, 3102, 3105, 3107, 3114, 3116, 3116, 3117, 3496, 3503, 3504, 3506, 3589, 3595, 3617, 3792
Zero-point energy: 1320.1 kJ/mol
Entropy at 298.15 K (vibrations below 60 cm^-1 counted as 60): 678.1 J/(mol K)
Rotational constants (GHz): 0.444, 0.130, 0.112